Calculated conformers of CC(=O)c1n[nH]c(C)c1NO (isolated molecules, atoms numbered as in the SMILES, hydrogens last, ±0.1 kcal/mol):

| conformer | shape | energy above the lowest (kcal/mol) |
| --- | --- | --- |
| 1 | C1-C2-C4-N5 1°; C7-C9-N10-O11 -51°; C9-N10-O11-H20 132°; hydrogen bond N10-H···O3 2.15 Å | 0.00 |
| 2 | C1-C2-C4-N5 -4°; C7-C9-N10-O11 -124°; C9-N10-O11-H20 -82°; hydrogen bond O11-H···O3 1.90 Å | 0.86 |
| 3 | C1-C2-C4-N5 -3°; C7-C9-N10-O11 -123°; C9-N10-O11-H20 -83°; hydrogen bond O11-H···O3 1.91 Å | 1.36 |